## Tautomers (calculated, gas phase, 298.15 K, ±0.5 kcal/mol)

tautomer A: tautomer B | ΔH (A to B) (kcal/mol) | ΔG (A to B) (kcal/mol) | B at equilibrium (%)
CC(=O)Nc1coc(S)n1: CC(O)=Nc1coc(S)n1 | 7.2 | 8.1 | <1
CC(=O)Nc1coc(S)n1: CC(=O)Nc1coc(=S)[nH]1 | 2.1 | 2.4 | 2
CC(=O)Nc1coc(S)n1: C=C(O)Nc1coc(=S)[nH]1 | 27.7 | 28.5 | <1
CC(=O)Nc1coc(S)n1: CC(O)=Nc1coc(=S)[nH]1 | 10.7 | 11.9 | <1
CC(=O)Nc1coc([N+](=O)[O-])n1: C=C(O)Nc1coc([N+](=O)[O-])n1 | 25.7 | 26.1 | <1
CC(=O)Nc1coc([N+](=O)[O-])n1: CC(O)=Nc1coc([N+](=O)[O-])n1 | 7.7 | 8.6 | <1
CC(=O)Nc1cocn1: C=C(O)Nc1cocn1 | 25.7 | 25.9 | <1
CC(=O)Nc1cocn1: CC(O)=Nc1cocn1 | 7.2 | 8.1 | <1
CC(=O)Nc1nc(-c2ccccc2)co1: CC(=O)N=c1[nH]c(-c2ccccc2)co1 | 3.8 | 3.9 | <1
CC(=O)Nc1nc(-c2ccccc2)co1: C=C(O)Nc1nc(-c2ccccc2)co1 | 19.2 | 19.6 | <1
CC(=O)Nc1nc(-c2ccccc2)co1: C=C(O)N=c1[nH]c(-c2ccccc2)co1 | 29.1 | 29.5 | <1
CC(=O)Nc1nc(-c2ccccc2)co1: CC(O)=Nc1nc(-c2ccccc2)co1 | 1.5 | 2.1 | 3
CC(=O)Nc1nc(C(F)(F)F)co1: CC(O)=Nc1nc(C(F)(F)F)co1 | 1.4 | 2.0 | 3
CC(=O)Nc1nc(C(F)(F)F)co1: C=C(O)Nc1nc(C(F)(F)F)co1 | 19.7 | 20.0 | <1
CC(=O)Nc1nc(C(F)(F)F)co1: C=C(O)N=c1[nH]c(C(F)(F)F)co1 | 29.9 | 30.2 | <1
CC(=O)Nc1nc(C(F)(F)F)co1: CC(=O)N=c1[nH]c(C(F)(F)F)co1 | 5.9 | 6.0 | <1
CC(=O)Nc1nc(C(N)=O)co1: C=C(O)Nc1nc(C(N)=O)co1 | 19.8 | 20.0 | <1
CC(=O)Nc1nc(C(N)=O)co1: C=C(O)Nc1nc(C(=N)O)co1 | 31.7 | 32.5 | <1
CC(=O)Nc1nc(C(N)=O)co1: CC(O)=Nc1nc(C(N)=O)co1 | 2.2 | 2.6 | 1
CC(=O)Nc1nc(C(N)=O)co1: CC(=O)N=c1[nH]c(C(=N)O)co1 | 18.1 | 18.6 | <1
CC(=O)Nc1nc(CN)co1: CC(=O)N=c1[nH]c(CN)co1 | 3.4 | 3.5 | <1
CC(=O)Nc1nc(CN)co1: CC(O)=Nc1nc(CN)co1 | 1.5 | 2.1 | 3
CC(=O)Nc1nc(CN)co1: C=C(O)Nc1nc(CN)co1 | 19.1 | 19.4 | <1
CC(=O)Nc1nc(CN)co1: C=C(O)N=c1[nH]c(CN)co1 | 28.1 | 28.7 | <1
CC(=O)Nc1nc(Cl)co1: C=C(O)N=c1[nH]c(Cl)co1 | 30.2 | 30.5 | <1
CC(=O)Nc1nc(Cl)co1: CC(O)=Nc1nc(Cl)co1 | 1.4 | 2.0 | 3
CC(=O)Nc1nc(Cl)co1: C=C(O)Nc1nc(Cl)co1 | 19.5 | 19.8 | <1
CC(=O)Nc1nc(Cl)co1: CC(=O)N=c1[nH]c(Cl)co1 | 5.6 | 5.8 | <1